## Length of the C-O bond by substituent (calculated, gas phase)

substituent     molecule                            length of the C-O bond (Å)
nitro           O=[N+]([O-])COS(=O)(=O)O            1.385
fluoro          O=S(=O)(O)OCF                       1.402
methylsulfonyl  CS(=O)(=O)COS(=O)(=O)O              1.413
acetoxy         CC(=O)OCOS(=O)(=O)O                 1.414
carbamoyl       NC(=O)COS(=O)(=O)O                  1.416
carboxy         O=C(O)COS(=O)(=O)O                  1.416
formyl          O=CCOS(=O)(=O)O                     1.418
cyano           N#CCOS(=O)(=O)O                     1.428
mercapto        O=S(=O)(O)OCS                       1.431
dimethylamino   CN(C)COS(=O)(=O)O                   1.431
bromo           O=S(=O)(O)OCBr                      1.431
phenoxy         O=S(=O)(O)OCOc1ccccc1               1.433
aminomethyl     NCCOS(=O)(=O)O                      1.436
difluoromethyl  O=S(=O)(O)OCC(F)F                   1.436
methylthio      CSCOS(=O)(=O)O                      1.437
hydroxymethyl   O=S(=O)(O)OCCO                      1.438
methoxy         COCOS(=O)(=O)O                      1.440
carboxymethyl   O=C(O)CCOS(=O)(=O)O                 1.440
2-oxopropyl     CC(=O)CCOS(=O)(=O)O                 1.441
amino           NCOS(=O)(=O)O                       1.441
H               COS(=O)(=O)O                        1.444
propynyl        CC#CCOS(=O)(=O)O                    1.444
2-furyl         O=S(=O)(O)OCc1ccco1                 1.449
allyl           C=CCCOS(=O)(=O)O                    1.450
ethynyl         C#CCOS(=O)(=O)O                     1.451
propargyl       C#CCCOS(=O)(=O)O                    1.452
vinyl           C=CCOS(=O)(=O)O                     1.453
2-thienyl       O=S(=O)(O)OCc1cccs1                 1.454
isopropyl       CC(C)COS(=O)(=O)O                   1.454
isopropenyl     C=C(C)COS(=O)(=O)O                  1.454
silyl           O=S(=O)(O)OC[SiH3]                  1.455
methyl          CCOS(=O)(=O)O                       1.456
4-fluorophenyl  O=S(=O)(O)OCc1ccc(F)cc1             1.456
ethyl           CCCOS(=O)(=O)O                      1.456
phenyl          O=S(=O)(O)OCc1ccccc1                1.456
4-nitrophenyl   O=[N+]([O-])c1ccc(COS(=O)(=O)O)cc1  1.457
4-cyanophenyl   N#Cc1ccc(COS(=O)(=O)O)cc1           1.458
cyclopropyl     O=S(=O)(O)OCC1CC1                   1.459
hydroxy         O=S(=O)(O)OCO                       1.466
dihydroxyboryl  O=S(=O)(O)OCB(O)O                   1.469